# Geometry (computed, gas phase, Å, at the energy minimum)

## FC(F)c1nc(/C=N\C2CCCCCC2)cc2ccncc12, C17H19F2N3

Rotational constants (GHz): 0.585, 0.141, 0.120

41
FC(F)c1nc(/C=N\C2CCCCCC2)cc2ccncc12 C17H19F2N3
F 0.597 4.105 -1.226
C 0.537 2.797 -1.590
F 0.651 2.761 -2.944
C -0.770 2.185 -1.156
N -0.634 1.149 -0.366
C -1.759 0.524 0.091
C -1.643 -0.644 1.001
N -0.698 -1.470 1.203
C 0.577 -1.419 0.494
C 0.983 -2.863 0.193
C 1.565 -3.644 1.371
C 3.080 -3.492 1.495
C 3.571 -2.118 1.938
C 3.039 -0.931 1.135
C 1.556 -0.651 1.387
C -3.021 0.961 -0.234
C -3.182 2.068 -1.095
C -4.434 2.579 -1.502
C -4.463 3.660 -2.341
N -3.353 4.287 -2.815
C -2.183 3.824 -2.442
C -2.023 2.708 -1.579
H 1.376 2.267 -1.149
H -2.555 -0.820 1.571
H 0.485 -0.886 -0.454
H 0.095 -3.367 -0.191
H 1.711 -2.858 -0.623
H 1.341 -4.704 1.234
H 1.067 -3.344 2.296
H 3.526 -3.736 0.526
H 3.459 -4.234 2.202
H 3.298 -1.961 2.986
H 4.663 -2.115 1.900
H 3.609 -0.046 1.424
H 3.226 -1.079 0.067
H 1.338 0.410 1.257
H 1.326 -0.888 2.429
H -3.891 0.455 0.164
H -5.350 2.120 -1.156
H -5.405 4.074 -2.673
H -1.313 4.337 -2.829

## FC(F)c1nc(Cn2cccn2)ns1, C7H6F2N4S

Rotational constants (GHz): 1.200, 0.339, 0.301

20
FC(F)c1nc(Cn2cccn2)ns1 C7H6F2N4S
F -1.185 -2.714 -3.081
C -0.250 -2.817 -2.108
F -0.070 -4.136 -1.857
C -0.734 -2.135 -0.866
N -0.628 -0.847 -0.690
C -1.191 -0.538 0.516
C -1.221 0.886 0.986
N 0.085 1.492 0.932
C 0.600 2.268 -0.048
C 1.911 2.514 0.289
C 2.096 1.821 1.500
N 0.987 1.195 1.885
N -1.707 -1.500 1.247
S -1.508 -2.916 0.438
H 0.681 -2.388 -2.470
H -1.888 1.467 0.351
H -1.583 0.915 2.009
H 0.004 2.571 -0.891
H 2.623 3.109 -0.252
H 2.979 1.754 2.111

## FC(F)c1nc(/N=C\[C@H]2C[C@H]3CCCC[C@H]32)no1, C12H15F2N3O

Rotational constants (GHz): 0.773, 0.238, 0.205

33
FC(F)c1nc(/N=C\[C@H]2C[C@H]3CCCC[C@H]32)no1 C12H15F2N3O
F 0.405 4.775 -0.488
C 1.498 4.409 -1.194
F 1.587 5.225 -2.264
C 1.358 2.987 -1.640
N 2.100 2.004 -1.256
C 1.521 0.950 -1.933
N 2.066 -0.323 -1.889
C 1.310 -1.317 -1.624
C -0.139 -1.304 -1.256
C -0.712 -2.520 -0.495
C -1.656 -1.533 0.227
C -2.081 -1.746 1.669
C -0.949 -1.511 2.665
C -0.265 -0.176 2.394
C 0.388 -0.200 1.016
C -0.645 -0.398 -0.094
N 0.501 1.281 -2.685
O 0.392 2.668 -2.493
H 2.383 4.523 -0.573
H 1.798 -2.290 -1.654
H -0.731 -1.109 -2.151
H -1.162 -3.321 -1.078
H 0.028 -2.943 0.186
H -2.539 -1.395 -0.400
H -2.885 -1.041 1.898
H -2.500 -2.748 1.786
H -0.205 -2.311 2.591
H -1.344 -1.544 3.681
H -1.002 0.631 2.445
H 0.488 0.029 3.156
H 0.960 0.711 0.835
H 1.114 -1.019 1.006
H -1.083 0.556 -0.386

## FC(F)c1nc(N[C@H]2CCOC2)[nH]c1CSc1nnno1, C10H12F2N6O2S

Rotational constants (GHz): 0.357, 0.248, 0.162

33
FC(F)c1nc(N[C@H]2CCOC2)[nH]c1CSc1nnno1 C10H12F2N6O2S
F 1.343 2.253 3.990
C 0.041 1.899 3.769
F -0.637 3.072 3.601
C -0.077 1.028 2.576
N -0.955 -0.033 2.591
C -0.833 -0.575 1.399
N -1.484 -1.724 1.013
C -1.688 -2.090 -0.380
C -2.225 -0.965 -1.306
C -1.155 -0.833 -2.394
O 0.039 -1.354 -1.806
C -0.385 -2.501 -1.080
N 0.058 0.088 0.616
C 0.557 1.135 1.371
C 1.535 2.121 0.865
S 3.121 1.385 0.320
C 2.688 1.025 -1.307
N 1.561 1.272 -1.921
N 1.769 0.786 -3.190
N 2.899 0.292 -3.341
O 3.581 0.424 -2.076
H -0.343 1.412 4.662
H -2.253 -1.923 1.630
H -2.371 -2.935 -0.357
H -2.327 -0.040 -0.741
H -3.198 -1.217 -1.720
H -0.950 0.189 -2.698
H -1.407 -1.429 -3.275
H 0.399 -2.782 -0.382
H -0.572 -3.323 -1.776
H 0.302 -0.156 -0.340
H 1.159 2.698 0.022
H 1.811 2.801 1.666

## FC(F)c1ncc2c(n1)CCCC2, C9H10F2N2

Rotational constants (GHz): 1.867, 0.464, 0.405

23
FC(F)c1ncc2c(n1)CCCC2 C9H10F2N2
F 3.581 -1.012 2.248
C 3.493 -1.223 0.913
F 4.319 -0.333 0.311
C 2.075 -1.018 0.443
N 1.506 -2.072 -0.136
C 0.253 -1.880 -0.553
C -0.422 -0.675 -0.408
C 0.285 0.355 0.221
N 1.538 0.177 0.650
C -0.334 1.700 0.472
C -1.594 1.928 -0.353
C -2.509 0.712 -0.270
C -1.830 -0.492 -0.911
H 3.837 -2.230 0.691
H -0.233 -2.728 -1.022
H -0.570 1.756 1.538
H 0.422 2.462 0.285
H -2.106 2.825 -0.006
H -1.324 2.100 -1.399
H -3.460 0.905 -0.765
H -2.728 0.496 0.779
H -2.400 -1.404 -0.734
H -1.798 -0.349 -1.995

## FC(F)c1ncc[nH]1, C4H4F2N2

Rotational constants (GHz): 4.873, 1.415, 1.362

12
FC(F)c1ncc[nH]1 C4H4F2N2
F 2.132 -0.602 -1.375
C 1.368 -1.199 -0.418
F 0.788 -2.273 -1.020
C 0.337 -0.260 0.084
N 0.222 0.112 1.336
C -0.844 0.981 1.351
C -1.363 1.123 0.094
N -0.596 0.320 -0.712
H 2.008 -1.542 0.389
H -1.172 1.451 2.260
H -2.181 1.704 -0.290
H -0.699 0.184 -1.701